Reaction enthalpies from bond strengths (computed, gas phase, 298.15 K, bond dissociation enthalpies in kcal/mol, ±0.5 kcal/mol)

CC1CNCS1 + ClCl -> Cl + CC1(Cl)CNCS1; broken H-C in CC1CNCS1 91.0, Cl-Cl in ClCl 57.8; formed H-Cl in Cl 103.0, C-Cl in CC1(Cl)CNCS1 77.8; ΔH 148.8 - 180.8 = -32.0 kcal/mol